## Vibrations, calculated (isolated molecules, harmonic)

### C=C(C)CSSCS(C)(=O)=O, C6H12O2S3

Vibrational wavenumbers, cm⁻¹: 24, 58, 74, 86, 107, 152, 170, 178, 205, 233, 271, 286, 318, 365, 392, 416, 446, 507, 513, 526, 668, 681, 739, 768, 782, 833, 853, 909, 934, 974, 981, 1004, 1033, 1068, 1126, 1175, 1180, 1229, 1269, 1327, 1350, 1371, 1405, 1414, 1444, 1459, 1466, 1472, 1488, 1503, 1698, 3032, 3038, 3059, 3064, 3095, 3132, 3139, 3139, 3154, 3166, 3174, 3234
Zero-point energy: 4.857 eV
Entropy at 298.15 K (vibrations below 60 cm^-1 counted as 60): 493.0 J/(mol K)
Rotational constants (GHz): 1.203, 0.500, 0.432

### C=C(C)CSSC[N+](=O)[O-], C5H9NO2S2

Vibrational wavenumbers, cm⁻¹: 29, 48, 64, 82, 112, 148, 177, 200, 256, 290, 389, 416, 466, 509, 524, 601, 662, 712, 763, 799, 834, 912, 923, 930, 940, 1001, 1033, 1067, 1171, 1201, 1260, 1282, 1325, 1397, 1416, 1434, 1448, 1474, 1488, 1502, 1611, 1701, 3032, 3042, 3093, 3103, 3133, 3140, 3143, 3193, 3234
Zero-point energy: 3.888 eV
Entropy at 298.15 K (vibrations below 60 cm^-1 counted as 60): 457.4 J/(mol K)
Rotational constants (GHz): 1.312, 0.804, 0.647

### C=C(C)CSSCc1ccc(Cl)cc1, C11H13ClS2

Vibrational wavenumbers, cm⁻¹: 26, 35, 42, 65, 72, 109, 142, 160, 185, 235, 263, 272, 339, 368, 388, 411, 416, 420, 505, 517, 526, 641, 650, 654, 695, 737, 761, 827, 832, 840, 847, 891, 904, 919, 962, 980, 1001, 1032, 1036, 1068, 1115, 1119, 1158, 1173, 1196, 1228, 1252, 1263, 1312, 1325, 1338, 1414, 1437, 1444, 1466, 1468, 1488, 1503, 1530, 1620, 1644, 1700, 3031, 3037, 3054, 3094, 3121, 3126, 3131, 3142, 3179, 3188, 3209, 3212, 3233
Zero-point energy: 5.748 eV
Entropy at 298.15 K (vibrations below 60 cm^-1 counted as 60): 523.7 J/(mol K)
Rotational constants (GHz): 0.719, 0.311, 0.260